Distorted molecules: computed forces (eV/Å, ±0.009) and positions (Å); atoms in the order of the SMILES, hydrogens last

# COC[C@H](CN)Cc1ccco1

Energy above the relaxed shape: 2.056 eV

C1: force (-0.921, 1.746, 6.189); at (-1.998, -1.737, -1.550)
O2: force (-2.597, 0.159, -1.029); at (-0.696, -1.534, -0.823)
C3: force (2.868, -1.872, -0.495); at (-0.156, -0.306, -1.282)
C4: force (-3.611, -4.845, 2.681); at (1.182, -0.032, -0.522)
C5: force (-0.769, -1.875, 0.158); at (2.185, -1.154, -0.718)
N6: force (3.630, 2.382, -1.500); at (1.936, -2.514, -0.065)
C7: force (4.440, 4.394, -2.817); at (0.789, 0.057, 1.043)
C8: force (-3.272, 1.468, 1.133); at (-0.008, 1.263, 1.229)
C9: force (2.361, -2.340, -0.523); at (-1.325, 1.453, 1.677)
C10: force (-3.603, 2.277, 1.176); at (-1.618, 2.793, 1.693)
C11: force (4.094, 3.613, -1.998); at (-0.555, 3.417, 1.244)
O12: force (-0.415, 0.065, 0.380); at (0.468, 2.512, 0.921)
H13: force (0.577, 0.515, -0.636); at (-2.496, -2.602, -1.056)
H14: force (1.463, -1.591, -0.334); at (-2.707, -0.815, -1.352)
H15: force (0.762, -0.593, -3.833); at (-1.878, -1.832, -2.536)
H16: force (-1.495, 1.337, 0.430); at (-0.791, 0.513, -1.203)
H17: force (0.184, 0.443, -0.113); at (0.059, -0.479, -2.344)
H18: force (1.651, 3.892, -1.151); at (1.574, 0.788, -0.919)
H19: force (0.344, -0.075, -0.011); at (2.221, -1.348, -1.790)
H20: force (0.857, 0.274, 0.131); at (3.140, -0.835, -0.375)
H21: force (-3.976, -1.158, -0.947); at (1.046, -2.746, -0.238)
H22: force (0.398, 0.314, 1.680); at (2.013, -2.465, 0.908)
H23: force (-1.780, -2.932, 1.131); at (0.357, -0.795, 1.337)
H24: force (-1.019, -0.462, -0.234); at (1.782, 0.227, 1.562)
H25: force (-0.807, -1.048, 0.441); at (-1.959, 0.670, 1.948)
H26: force (1.724, -1.173, -0.657); at (-2.576, 3.332, 2.033)
H27: force (-1.086, -2.917, 0.746); at (-0.226, 4.541, 1.007)

# COP(OC)OC[N+](=O)[O-]

Energy above the relaxed shape: 0.981 eV

C1: force (0.110, 0.140, 0.541); at (-0.355, 1.572, -1.824)
O2: force (-0.216, -0.275, -0.057); at (0.619, 1.404, -0.761)
P3: force (0.685, 0.818, 1.910); at (0.005, 0.817, 0.588)
O4: force (-0.250, 1.138, -0.198); at (1.333, 0.719, 1.516)
C5: force (-1.007, 2.014, 2.315); at (2.633, 0.329, 0.977)
O6: force (-0.072, -1.263, -1.620); at (-0.055, -0.766, 0.242)
C7: force (-2.131, 2.151, 3.819); at (-1.058, -1.550, 0.679)
N8: force (1.687, -3.159, -0.997); at (-2.418, -1.408, -0.026)
O9: force (-1.037, 0.462, 0.150); at (-2.468, -0.603, -0.927)
O10: force (0.209, 2.047, -0.248); at (-3.170, -2.374, 0.226)
H11: force (-0.475, 0.208, 0.157); at (-0.465, 0.602, -2.316)
H12: force (1.419, -0.566, -0.883); at (-1.335, 1.993, -1.405)
H13: force (-0.657, 0.450, -0.283); at (0.204, 2.215, -2.490)
H14: force (0.469, -2.589, -1.582); at (2.413, -0.575, 0.570)
H15: force (-0.084, -0.336, 0.015); at (3.304, 0.292, 1.830)
H16: force (0.259, 0.403, -1.023); at (2.983, 1.096, 0.337)
H17: force (0.253, -1.528, -0.770); at (-0.799, -2.557, 0.781)
H18: force (0.839, -0.115, -1.246); at (-1.427, -1.282, 1.742)

# N#CCC(=N)CCO

Energy above the relaxed shape: 0.810 eV

N1: force (1.776, 1.605, -0.004); at (-1.089, -3.276, 0.430)
C2: force (-2.299, -2.337, 0.393); at (-0.192, -2.514, 0.505)
C3: force (0.521, 1.150, -2.492); at (0.900, -1.596, 0.663)
C4: force (4.371, -1.207, -1.874); at (0.476, -0.217, -0.068)
N5: force (0.774, -2.221, 0.699); at (1.244, 0.288, -1.006)
C6: force (-1.448, 0.919, 0.780); at (-0.723, 0.460, 0.360)
C7: force (-2.115, -3.084, 0.034); at (-1.047, 1.762, -0.484)
O8: force (-0.996, 2.348, 1.156); at (-0.054, 2.670, -0.381)
H9: force (-1.265, 1.053, 0.538); at (1.835, -2.083, 0.209)
H10: force (0.119, -0.048, 1.135); at (1.082, -1.345, 1.675)
H11: force (-2.379, 1.617, 0.898); at (2.110, -0.364, -1.257)
H12: force (-0.288, -0.440, -0.518); at (-0.577, 0.793, 1.416)
H13: force (0.045, 0.993, 0.194); at (-1.504, -0.342, 0.319)
H14: force (1.240, 0.081, -0.317); at (-2.048, 2.129, -0.122)
H15: force (0.022, 0.493, 0.362); at (-1.194, 1.379, -1.520)
H16: force (1.921, -0.921, -0.983); at (0.694, 2.277, -0.754)

# C=Cc1ccc(C#CC)o1

Energy above the relaxed shape: 0.327 eV

C1: force (-2.349, -0.080, -2.404); at (2.126, 0.538, 2.851)
C2: force (1.641, -1.272, -0.547); at (0.958, 1.244, 2.678)
C3: force (0.181, -0.553, 1.023); at (0.083, 1.094, 1.516)
C4: force (0.647, -0.891, -2.011); at (-1.111, 1.683, 1.253)
C5: force (-0.246, -0.349, 0.679); at (-1.526, 1.142, -0.022)
C6: force (0.689, 1.567, 1.949); at (-0.646, 0.154, -0.370)
C7: force (0.034, -1.341, -1.606); at (-0.517, -0.699, -1.447)
C8: force (0.127, 1.141, 1.316); at (-0.437, -1.460, -2.397)
C9: force (-0.438, 1.284, -1.693); at (-0.306, -2.348, -3.517)
O10: force (-0.141, -0.110, -0.596); at (0.372, 0.140, 0.598)
H11: force (1.038, 0.333, 1.593); at (2.731, 0.689, 3.672)
H12: force (-0.373, 0.735, 0.587); at (2.450, -0.225, 2.110)
H13: force (-0.142, 0.164, 0.057); at (0.665, 1.971, 3.415)
H14: force (-0.716, 1.004, 0.680); at (-1.537, 2.450, 1.812)
H15: force (-0.254, 0.173, -0.165); at (-2.421, 1.359, -0.563)
H16: force (-0.577, -0.507, -0.208); at (-1.162, -2.984, -3.564)
H17: force (1.073, -0.721, 0.238); at (0.557, -2.947, -3.456)
H18: force (-0.195, -0.575, 1.107); at (-0.229, -1.776, -4.493)

# C=C[C@H](CO)N/C=C\OC(C)=O

Energy above the relaxed shape: 10.067 eV

C1: force (2.225, -0.748, 1.539); at (2.971, -1.114, 0.633)
C2: force (5.284, -0.281, 5.338); at (1.858, -1.222, -0.087)
C3: force (-7.157, -2.435, 6.304); at (0.742, -1.744, 0.465)
C4: force (-1.000, 3.262, 11.257); at (0.163, -3.157, -0.272)
O5: force (6.547, -10.726, -4.769); at (-1.195, -3.524, 0.621)
N6: force (-3.153, -3.407, -8.344); at (-0.310, -0.670, 0.618)
C7: force (7.300, -15.955, 8.600); at (-0.259, 0.508, 1.248)
C8: force (-4.317, 12.513, -2.443); at (-0.567, 1.610, 1.026)
O9: force (0.027, 3.715, -2.743); at (-1.176, 1.821, -0.158)
C10: force (-2.728, -1.645, 1.745); at (-1.225, 3.245, -0.594)
C11: force (0.947, -1.977, -6.253); at (-1.803, 3.234, -1.895)
O12: force (1.545, -1.163, 0.941); at (-1.225, 4.254, 0.054)
H13: force (-2.172, -0.329, 1.065); at (3.232, -1.437, 1.630)
H14: force (0.215, 1.156, -2.446); at (4.020, -0.968, 0.462)
H15: force (0.070, 1.356, -6.885); at (1.984, -1.064, -1.014)
H16: force (1.871, 0.128, -3.830); at (0.589, -2.021, 1.854)
H17: force (1.647, -2.450, -0.448); at (0.880, -3.792, 0.066)
H18: force (-2.783, 1.008, -7.866); at (-0.296, -2.947, -1.054)
H19: force (-3.682, 11.346, 3.225); at (-1.430, -2.766, 0.828)
H20: force (0.565, 1.160, 3.389); at (-0.678, -0.690, -0.474)
H21: force (-1.076, 2.838, -2.373); at (0.198, -0.028, 2.360)
H22: force (0.472, 0.878, 1.437); at (-0.683, 2.445, 1.639)
H23: force (0.476, -0.107, 0.477); at (-2.112, 4.209, -2.287)
H24: force (1.227, 0.565, 1.164); at (-2.664, 2.537, -2.161)
H25: force (-2.349, 1.299, 1.917); at (-0.908, 2.790, -2.678)

# CC(C)(C)CCCN

Energy above the relaxed shape: 4.478 eV

C1: force (-4.301, -3.965, 10.088); at (1.691, 0.622, 1.059)
C2: force (5.378, 3.888, 0.100); at (-0.072, 0.405, 1.200)
C3: force (0.203, -6.005, -7.747); at (-0.588, 1.870, 0.932)
C4: force (0.496, -0.713, 1.025); at (-0.397, -0.067, 2.573)
C5: force (5.974, -3.557, -1.761); at (-0.468, -0.499, 0.176)
C6: force (-8.376, -5.243, 1.914); at (0.120, -0.272, -1.251)
C7: force (-2.272, 6.667, -1.796); at (-0.449, -1.530, -2.103)
N8: force (-0.052, 1.390, -1.495); at (-0.180, -1.315, -3.533)
H9: force (-0.628, 1.597, -1.114); at (2.161, -0.391, 1.387)
H10: force (-0.042, -0.846, -1.974); at (1.881, 1.281, 2.014)
H11: force (2.159, 2.674, -5.753); at (2.025, 1.022, 0.263)
H12: force (2.136, 5.270, 5.628); at (-0.391, 2.484, 1.610)
H13: force (-0.349, -0.628, 2.593); at (-0.289, 2.232, -0.168)
H14: force (-2.725, 0.164, -0.149); at (-1.606, 1.729, 0.885)
H15: force (-0.353, -0.228, 0.065); at (-0.022, 0.682, 3.285)
H16: force (0.967, -0.242, 0.190); at (-1.512, -0.150, 2.670)
H17: force (-1.262, 1.377, -0.489); at (0.167, -1.046, 2.826)
H18: force (-1.185, 2.125, 0.081); at (0.046, -1.577, 0.402)
H19: force (-4.295, -0.721, -0.774); at (-1.435, -0.672, 0.351)
H20: force (-2.179, 3.393, -1.826); at (-0.249, 0.553, -1.665)
H21: force (7.150, -0.044, -0.002); at (1.051, -0.153, -1.389)
H22: force (1.510, 0.178, 0.109); at (-1.583, -1.603, -2.001)
H23: force (2.097, -4.209, 1.423); at (-0.047, -2.367, -1.790)
H24: force (0.944, -2.218, 1.276); at (-0.607, -0.393, -3.921)
H25: force (-0.994, -0.104, 0.388); at (0.835, -1.240, -3.738)